Bond strengths (calculated, gas phase, 298.15 K, some bonds left out, ±0.5 kcal/mol)

CCCC(CN)CO

| bond | radicals formed | bond dissociation enthalpy (kcal/mol) |
| --- | --- | --- |
| C-C | CCC[CH]CO + [CH2]N | 83.8 |
| C-N | [CH2]C(CO)CCC + [NH2] | 87.8 |
| C-C | [CH2]C + [CH2]C(CN)CO | 87.9 |
| C-C | CCC[CH]CN + [CH2]O | 87.9 |
| C-C | [CH3] + [CH2]CC(CN)CO | 89.0 |
| C-C | [CH2]CC + NC[CH]CO | 89.2 |
| C-H | CCCC([CH]N)CO + [H] | 93.3 |
| C-H | CCCC([CH]O)CN + [H] | 93.4 |
| C-O | [CH2]C(CN)CCC + [OH] | 96.7 |
| C-H | CC[CH]C(CN)CO + [H] | 98.5 |
| C-H | C[CH]CC(CN)CO + [H] | 98.6 |
| C-H | CCC[C](CN)CO + [H] | 98.7 |
| N-H | CCCC(C[NH])CO + [H] | 100.3 |
| C-H | [CH2]CCC(CN)CO + [H] | 101.5 |
| O-H | CCCC(CN)C[O] + [H] | 106.5 |

NC1(S(=O)(=O)c2ccn(C(F)(F)NC(=O)c3nc[nH]n3)n2)CNC1

| bond | radicals formed | bond dissociation enthalpy (kcal/mol) |
| --- | --- | --- |
| C-S | N[C]1CNC1 + O=C(NC(F)(F)n1ccc([S](=O)=O)n1)c1nc[nH]n1 | 73.2 |
| C-S | NC1([S](=O)=O)CNC1 + O=C(NC(F)(F)n1cc[c]n1)c1nc[nH]n1 | 83.5 |
| C-H | NC1(S(=O)(=O)c2ccn(C(F)(F)NC(=O)c3nc[nH]n3)n2)[CH]NC1 + [H] | 90.9 |
| C-N | [NH2] + O=C(NC(F)(F)n1ccc(S(=O)(=O)[C]2CNC2)n1)c1nc[nH]n1 | 92.8 |
| N-H | NC1(S(=O)(=O)c2ccn(C(F)(F)NC(=O)c3nc[nH]n3)n2)C[N]C1 + [H] | 94.1 |
| C-N | [NH]C(F)(F)n1ccc(S(=O)(=O)C2(N)CNC2)n1 + O=[C]c1nc[nH]n1 | 101.4 |
| C-N | NC1(S(=O)(=O)C2=N[N]C=C2)CNC1 + O=C(N[C](F)F)c1nc[nH]n1 | 103.0 |
| N-H | [NH]C1(S(=O)(=O)c2ccn(C(F)(F)NC(=O)c3nc[nH]n3)n2)CNC1 + [H] | 104.0 |
| C-N | NC1(S(=O)(=O)c2ccn([C](F)F)n2)CNC1 + [NH]C(=O)c1nc[nH]n1 | 109.2 |
| C-C | NC1(S(=O)(=O)c2ccn(C(F)(F)N[C]=O)n2)CNC1 + [c]1nc[nH]n1 | 110.7 |
| N-H | NC1(S(=O)(=O)c2ccn(C(F)(F)NC(=O)C3=N[N]C=N3)n2)CNC1 + [H] | 111.9 |
| N-H | NC1(S(=O)(=O)c2ccn(C(F)(F)[N]C(=O)c3nc[nH]n3)n2)CNC1 + [H] | 116.0 |
| C-F | NC1(S(=O)(=O)c2ccn([C](F)NC(=O)c3nc[nH]n3)n2)CNC1 + [F] | 118.0 |
| C-H | NC1(S(=O)(=O)c2ccn(C(F)(F)NC(=O)c3n[c][nH]n3)n2)CNC1 + [H] | 119.5 |
| C-H | NC1(S(=O)(=O)c2c[c]n(C(F)(F)NC(=O)c3nc[nH]n3)n2)CNC1 + [H] | 121.2 |
| C-H | NC1(S(=O)(=O)c2[c]cn(C(F)(F)NC(=O)c3nc[nH]n3)n2)CNC1 + [H] | 122.9 |

C#CC1CC1OC

| bond | radicals formed | bond dissociation enthalpy (kcal/mol) |
| --- | --- | --- |
| C-O | C#CC1[CH]C1 + C[O] | 96.1 |
| C-H | C#CC1CC1O[CH2] + [H] | 97.2 |
| C-H | C#C[C]1CC1OC + [H] | 100.0 |
| C-H | C#CC1C[C]1OC + [H] | 103.0 |
| C-H | C#CC1[CH]C1OC + [H] | 109.6 |
| C-H | [C]#CC1CC1OC + [H] | 130.3 |
| C-C | [C]#C + COC1[CH]C1 | 134.9 |

NC(Br)C(=O)NCC=O

| bond | radicals formed | bond dissociation enthalpy (kcal/mol) |
| --- | --- | --- |
| C-Br | N[CH]C(=O)NCC=O + [Br] | 59.7 |
| C-C | [CH2]NC(=O)C(N)Br + [CH]=O | 77.7 |
| C-H | NC(Br)C(=O)N[CH]C=O + [H] | 81.0 |
| C-N | [NH2] + O=CCNC(=O)[CH]Br | 85.2 |
| C-C | N[CH]Br + O=[C]NCC=O | 85.4 |
| C-H | N[C](Br)C(=O)NCC=O + [H] | 86.2 |
| C-N | [NH]C(=O)C(N)Br + [CH2]C=O | 90.5 |
| C-H | NC(Br)C(=O)NC[C]=O + [H] | 92.0 |
| C-N | NC(Br)[C]=O + [NH]CC=O | 100.8 |
| N-H | [NH]C(Br)C(=O)NCC=O + [H] | 104.4 |
| N-H | NC(Br)C(=O)[N]CC=O + [H] | 110.6 |

CS(=O)C[SiH2]CN

| bond | radicals formed | bond dissociation enthalpy (kcal/mol) |
| --- | --- | --- |
| C-S | [CH3] + NC[SiH2]C[S]=O | 54.5 |
| C-S | C[S]=O + [CH2][SiH2]CN | 55.4 |
| C-Si | CS(=O)C[SiH2] + [CH2]N | 80.4 |
| C-N | [CH2][SiH2]CS(C)=O + [NH2] | 82.1 |
| C-H | CS(=O)C[SiH2][CH]N + [H] | 83.0 |
| C-Si | [CH2]S(C)=O + NC[SiH2] | 92.1 |
| Si-H | CS(=O)C[SiH]CN + [H] | 92.3 |
| N-H | CS(=O)C[SiH2]C[NH] + [H] | 96.6 |
| C-H | CS(=O)[CH][SiH2]CN + [H] | 97.4 |
| C-H | [CH2]S(=O)C[SiH2]CN + [H] | 101.1 |

O=C(Cc1ccncc1)NO

| bond | radicals formed | bond dissociation enthalpy (kcal/mol) |
| --- | --- | --- |
| N-O | [NH]C(=O)Cc1ccncc1 + [OH] | 70.9 |
| O-H | [O]NC(=O)Cc1ccncc1 + [H] | 78.6 |
| C-N | O=[C]Cc1ccncc1 + [NH]O | 78.9 |
| N-H | O=C(Cc1ccncc1)[N]O + [H] | 85.9 |
| C-H | O=C([CH]c1ccncc1)NO + [H] | 88.8 |
| C-C | [CH2]C(=O)NO + [c]1ccncc1 | 98.1 |
| C-H | O=C(Cc1c[c]ncc1)NO + [H] | 107.6 |
| C-H | O=C(Cc1[c]cncc1)NO + [H] | 113.4 |

CC(=O)OC1CCCCC1=O

| bond | radicals formed | bond dissociation enthalpy (kcal/mol) |
| --- | --- | --- |
| C-O | CC([O])=O + O=C1[CH]CCCC1 | 81.0 |
| C-H | CC(=O)O[C]1CCCCC1=O + [H] | 90.1 |
| C-H | CC(=O)OC1CCC[CH]C1=O + [H] | 93.0 |
| C-C | [CH3] + O=[C]OC1CCCCC1=O | 95.6 |
| C-H | [CH2]C(=O)OC1CCCCC1=O + [H] | 98.8 |
| C-O | C[C]=O + [O]C1CCCCC1=O | 98.8 |
| C-H | CC(=O)OC1CC[CH]CC1=O + [H] | 99.0 |
| C-H | CC(=O)OC1C[CH]CCC1=O + [H] | 99.5 |
| C-H | CC(=O)OC1[CH]CCCC1=O + [H] | 99.9 |

C#CC(=C)COC=CC(F)(F)F

| bond | radicals formed | bond dissociation enthalpy (kcal/mol) |
| --- | --- | --- |
| C-O | C#CC([CH2])=C + [O]C=CC(F)(F)F | 56.7 |
| C-H | C#CC(=C)[CH]OC=CC(F)(F)F + [H] | 85.4 |
| C-C | C#C[C]=C + [CH2]OC=CC(F)(F)F | 90.4 |
| C-O | C#CC(=C)C[O] + [CH]=CC(F)(F)F | 102.7 |
| C-C | [CH]=COCC(=C)C#C + F[C](F)F | 111.3 |
| C-H | C#CC(=C)CO[C]=CC(F)(F)F + [H] | 111.4 |
| C-H | [CH]=C(C#C)COC=CC(F)(F)F + [H] | 114.1 |
| C-H | C#CC(=C)COC=[C]C(F)(F)F + [H] | 115.5 |
| C-F | C#CC(=C)COC=C[C](F)F + [F] | 119.1 |
| C-H | [C]#CC(=C)COC=CC(F)(F)F + [H] | 131.5 |
| C-C | [C]#C + C=[C]COC=CC(F)(F)F | 136.7 |